Bond lengths and angles, calculated (isolated molecules, atoms numbered as in the SMILES, hydrogens last):

C[C@@H]1CCC[C@H](Cc2cccc(O)n2)[C@@H](S)C1:

bond     length (Å)
C1-C2    1.525
C2-C3    1.529
C3-C4    1.524
C4-C5    1.528
C5-C6    1.534
C6-C7    1.532
C7-C8    1.501
C8:C9    1.387
C9:C10   1.395
C10:C11  1.380
C11:C12  1.396
C12-O13  1.350
C12:N14  1.320
C6-C15   1.537
C15-S16  1.828
C15-C17  1.529
C17-C2   1.533
N14:C8   1.346
C1-H18   1.090
C1-H19   1.092
C1-H20   1.090
C2-H21   1.096
C3-H22   1.095
C3-H23   1.093
C4-H24   1.094
C4-H25   1.092
C5-H26   1.094
C5-H27   1.092
C6-H28   1.093
C7-H29   1.093
C7-H30   1.092
C9-H31   1.080
C10-H32  1.081
C11-H33  1.079
O13-H34  0.964
C15-H35  1.095
S16-H36  1.338
C17-H37  1.090
C17-H38  1.094

angle      value (degrees)
C1-C2-C3   109.6
C1-C2-C17  109.8
C3-C2-C17  111.2
C2-C3-C4   116.2
C3-C4-C5   116.3
C4-C5-C6   113.6
C5-C6-C7   111.1
C5-C6-C15  113.6
C7-C6-C15  109.4
C6-C7-C8   112.9
C7-C8-C9   122.1
C7-C8-N14  116.1
C9-C8-N14  121.8
C8-C9-C10  118.9

C[C@@H]1CCC[C@H](Cc2cccc(O)n2)[C@H](S)C1:

bond     length (Å)
C1-C2    1.524
C2-C3    1.528
C3-C4    1.529
C4-C5    1.531
C5-C6    1.535
C6-C7    1.544
C7-C8    1.504
C8:C9    1.389
C9:C10   1.395
C10:C11  1.380
C11:C12  1.395
C12-O13  1.349
C12:N14  1.320
C6-C15   1.539
C15-S16  1.823
C15-C17  1.537
C17-C2   1.531
N14:C8   1.347
C1-H18   1.090
C1-H19   1.092
C1-H20   1.090
C2-H21   1.096
C3-H22   1.093
C3-H23   1.096
C4-H24   1.091
C4-H25   1.094
C5-H26   1.093
C5-H27   1.093
C6-H28   1.094
C7-H29   1.089
C7-H30   1.092
C9-H31   1.080
C10-H32  1.081
C11-H33  1.079
O13-H34  0.964
C15-H35  1.093
S16-H36  1.340
C17-H37  1.090
C17-H38  1.093

angle      value (degrees)
C1-C2-C3   109.5
C1-C2-C17  110.0
C3-C2-C17  113.9
C2-C3-C4   117.1
C3-C4-C5   113.3
C4-C5-C6   116.3
C5-C6-C7   110.3
C5-C6-C15  112.0
C7-C6-C15  116.0
C6-C7-C8   116.2
C7-C8-C9   122.0
C7-C8-N14  116.6
C9-C8-N14  121.4
C8-C9-C10  119.1

C[P@@H]C(F)(F)F:

bond    length (Å)
C1-P2   1.837
P2-C3   1.870
C3-F4   1.343
C3-F5   1.339
C3-F6   1.342
C1-H7   1.088
C1-H8   1.086
C1-H9   1.088
P2-H10  1.411

angle     value (degrees)
C1-P2-C3  97.5
P2-C3-F4  110.3
P2-C3-F5  110.5
P2-C3-F6  114.8
F4-C3-F5  107.4
F4-C3-F6  106.6
F5-C3-F6  106.9

FC(F)[C@@H]1CCC[C@@]2(CCCc3nccc4cnnnc34)CC[C@H]12:

bond     length (Å)
F1-C2    1.365
C2-F3    1.365
C2-C4    1.508
C4-C5    1.547
C5-C6    1.543
C6-C7    1.544
C7-C8    1.521
C8-C9    1.533
C9-C10   1.527
C10-C11  1.537
C11-C12  1.498
C12:N13  1.318
N13:C14  1.361
C14:C15  1.370
C15:C16  1.407
C16:C17  1.413
C17:N18  1.307
N18:N19  1.372
N19:N20  1.286
N20:C21  1.368
C8-C22   1.560
C22-C23  1.558
C23-C24  1.539
C24-C4   1.516
C24-C8   1.540
C21:C12  1.427
C21:C16  1.393
C2-H25   1.087
C4-H26   1.094
C5-H27   1.092
C5-H28   1.091
C6-H29   1.092
C6-H30   1.091
C7-H31   1.092
C7-H32   1.094
C9-H33   1.091
C9-H34   1.093
C10-H35  1.089
C10-H36  1.092
C11-H37  1.089
C11-H38  1.089
C14-H39  1.081
C15-H40  1.081
C17-H41  1.084
C22-H42  1.087
C22-H43  1.090
C23-H44  1.087
C23-H45  1.088
C24-H46  1.097

angle      value (degrees)
F1-C2-F3   106.4
F1-C2-C4   110.3
F3-C2-C4   109.1
C2-C4-C5   112.4
C2-C4-C24  116.8
C5-C4-C24  104.1
C4-C5-C6   115.6
C5-C6-C7   115.7
C6-C7-C8   107.8
C7-C8-C9   111.1
C7-C8-C22  126.0
C7-C8-C24  108.0
C9-C8-C22  109.1
C9-C8-C24  115.1

FC(F)[C@@H]1CCC[C@]2(CCCc3nccc4cnnnc34)CC[C@H]12:

bond     length (Å)
F1-C2    1.363
C2-F3    1.362
C2-C4    1.505
C4-C5    1.527
C5-C6    1.524
C6-C7    1.524
C7-C8    1.534
C8-C9    1.520
C9-C10   1.524
C10-C11  1.534
C11-C12  1.498
C12:N13  1.318
N13:C14  1.360
C14:C15  1.370
C15:C16  1.408
C16:C17  1.413
C17:N18  1.307
N18:N19  1.372
N19:N20  1.286
N20:C21  1.368
C8-C22   1.550
C22-C23  1.546
C23-C24  1.547
C24-C4   1.523
C24-C8   1.555
C21:C12  1.428
C21:C16  1.393
C2-H25   1.091
C4-H26   1.095
C5-H27   1.089
C5-H28   1.095
C6-H29   1.091
C6-H30   1.094
C7-H31   1.091
C7-H32   1.094
C9-H33   1.095
C9-H34   1.096
C10-H35  1.090
C10-H36  1.093
C11-H37  1.089
C11-H38  1.090
C14-H39  1.081
C15-H40  1.081
C17-H41  1.084
C22-H42  1.091
C22-H43  1.089
C23-H44  1.088
C23-H45  1.090
C24-H46  1.092

angle      value (degrees)
F1-C2-F3   106.6
F1-C2-C4   110.5
F3-C2-C4   110.7
C2-C4-C5   111.0
C2-C4-C24  110.0
C5-C4-C24  112.7
C4-C5-C6   110.4
C5-C6-C7   110.2
C6-C7-C8   112.6
C7-C8-C9   112.7
C7-C8-C22  110.8
C7-C8-C24  110.9
C9-C8-C22  117.4
C9-C8-C24  115.4

CN(CCO)C(=O)CS(C)(=O)=O:

bond     length (Å)
C1-N2    1.459
N2-C3    1.461
C3-C4    1.522
C4-O5    1.415
N2-C6    1.348
C6=O7    1.227
C6-C8    1.516
C8-S9    1.789
S9-C10   1.760
S9=O11   1.431
S9=O12   1.441
C1-H13   1.089
C1-H14   1.089
C1-H15   1.084
C3-H16   1.088
C3-H17   1.089
C4-H18   1.090
C4-H19   1.091
O5-H20   0.963
C8-H21   1.087
C8-H22   1.087
C10-H23  1.087
C10-H24  1.086
C10-H25  1.088

angle       value (degrees)
C1-N2-C3    118.7
C1-N2-C6    123.2
C3-N2-C6    116.5
N2-C3-C4    110.9
C3-C4-O5    111.6
N2-C6-O7    123.3
N2-C6-C8    117.7
O7-C6-C8    118.8
C6-C8-S9    108.4
C8-S9-C10   104.2
C8-S9-O11   107.7
C8-S9-O12   107.2
C10-S9-O11  109.2
C10-S9-O12  108.0